**Enthalpies of isomers, calculated (gas phase, 298.15 K)**

**C8H15BF2O2S2 (±1 kJ/mol)**

isomer	relative enthalpy (kJ/mol)
CS[C@H]1CCCS[C@@H](B(O)O)[C@H]1C(F)F	26.9
CS[C@H]1CCCS[C@H](B(O)O)[C@H]1C(F)F	7.3
CS[C@H]1CCCS[C@@H](B(O)O)[C@@H]1C(F)F	2.9
CS[C@H]1CCCS[C@H](B(O)O)[C@@H]1C(F)F	0.0

**C13H17N3O3S (±1.3 kJ/mol)**

isomer	relative enthalpy (kJ/mol)
C[C@]1(C(=O)c2cncs2)N[C@@H]([N+](=O)[O-])C[C@H]2CCC[C@@H]21	10.2
C[C@]1(C(=O)c2cncs2)N[C@@H]([N+](=O)[O-])C[C@H]2CCC[C@H]21	9.6
C[C@]1(C(=O)c2cncs2)N[C@H]([N+](=O)[O-])C[C@@H]2CCC[C@@H]21	0.6
C[C@]1(C(=O)c2cncs2)N[C@H]([N+](=O)[O-])C[C@H]2CCC[C@@H]21	0.0

**C12H16N6O2S2 (±1.3 kJ/mol)**

isomer	relative enthalpy (kJ/mol)
CC(C)(C)c1nc2c(o1)SC[C@H]2CSc1nnnn1/C=N\O	4.9
CC(C)(C)c1nc2c(o1)SC[C@H]2CSc1nnnn1/C=N/O	0.0

**C9H9ClO (±0.9 kJ/mol)**

isomer	relative enthalpy (kJ/mol)
ClC/C=C\C=C/c1ccco1	14.8
ClC/C=C/C=C\c1ccco1	7.0
ClC/C=C\C=C\c1ccco1	5.7
ClC/C=C/C=C/c1ccco1	0.0

**C9H14F2 (±0.9 kJ/mol)**

isomer	relative enthalpy (kJ/mol)
CC(C)[C@H]1C[C@H]1/C=C\C(F)F	8.5
CC(C)[C@H]1C[C@@H]1/C=C\C(F)F	3.5
CC(C)[C@H]1C[C@@H]1/C=C/C(F)F	1.2
CC(C)[C@H]1C[C@H]1/C=C/C(F)F	0.0

**C8H11NO2S3 (±1 kJ/mol)**

isomer	relative enthalpy (kJ/mol)
CC(=O)N1[C@H](C=O)S[C@@H]2CSCS[C@H]21	15.1
CC(=O)N1[C@H]2SCSC[C@H]2S[C@H]1C=O	9.1
CC(=O)N1[C@H]2SCSC[C@@H]2S[C@H]1C=O	3.6
CC(=O)N1[C@H](C=O)S[C@H]2CSCS[C@H]21	0.0

**C10H8O2 (±0.9 kJ/mol)**

isomer	relative enthalpy (kJ/mol)
C#C/C=C/[C@H](C=O)c1ccco1	4.0
C#C/C=C\[C@H](C=O)c1ccco1	0.0

**C5H6N2O4 (±2 kJ/mol)**

isomer	relative enthalpy (kJ/mol)
O=[N+]([O-])[C@H](O)Cc1cnoc1	260.1
COC(=O)COc1ncon1	12.4
CC(=O)COc1nc(O)no1	0.0